Calculated electron affinities of radicals (gas phase, 298.15 K, machine-learned potential, ±0.5 kcal/mol)

radical	anion	electron affinity (kcal/mol)
C=C(C)CC(=O)Cc1ccc([NH])cc1	C=C(C)CC(=O)Cc1ccc([NH-])cc1	43.0
C=C(C)CC(=O)[CH]c1ccc(N)cc1	C=C(C)CC(=O)[CH-]c1ccc(N)cc1	44.1
C=C(C)[CH]C(=O)Cc1ccc(N)cc1	C=C(C)[CH-]C(=O)Cc1ccc(N)cc1	44.1
[CH2]C(=O)Nc1ccc(Br)[nH]1	[CH2-]C(=O)Nc1ccc(Br)[nH]1	50.8
N#C[CH]C=CCC(=O)O	N#C[CH-]C=CCC(=O)O	50.9
N#CCC=C[CH]C(=O)O	N#CCC=C[CH-]C(=O)O	51.3
[CH2]C(=O)Oc1cccc(NC(=O)C[N+](=O)[O-])c1	[CH2-]C(=O)Oc1cccc(NC(=O)C[N+](=O)[O-])c1	56.0
CC(=O)NC1=CC=C(Br)[N]1	CC(=O)Nc1ccc(Br)[n-]1	56.5
[O]Cc1ccncn1	[O-]Cc1ccncn1	56.6
CC(=O)[N]c1ccc(Br)[nH]1	CC(=O)[N-]c1ccc(Br)[nH]1	56.9
C#Cc1cc(C[O])oc1C#N	C#Cc1cc(C[O-])oc1C#N	64.1
CC(C)c1ccc2cccc(C([NH])=O)c2c1	CC(C)c1ccc2cccc(C([NH-])=O)c2c1	71.0
CC(=O)Oc1cccc([N]C(=O)C[N+](=O)[O-])c1	CC(=O)Oc1cccc([N-]C(=O)C[N+](=O)[O-])c1	81.0
[C]#Cc1cc(CO)oc1C#N	[C-]#Cc1cc(CO)oc1C#N	86.4
N#CCC=CCC([O])=O	N#CCC=CCC(=O)[O-]	88.7